# Computed conformers (isolated molecules, atoms numbered as in the SMILES, hydrogens last, ±0.4 kJ/mol)

## CO[C@@H]1N[C@H]([Si](C)(C)C)[C@@H](O[C@@H](O)F)CS1

{"conformer": "1", "shape": "C1-O2-C3-N4 -73°; N4-C5-Si6-C7 169°; C5-C10-O11-C12 -141°; C10-O11-C12-O13 173°; O11-C12-O13-H34 44°; O2 on C3 equatorial; Si6 on C5 equatorial; O11 on C10 equatorial", "energy_above_the_lowest_kj_per_mol": 0.00}
{"conformer": "2", "shape": "C1-O2-C3-N4 -167°; N4-C5-Si6-C7 -62°; C5-C10-O11-C12 -139°; C10-O11-C12-O13 174°; O11-C12-O13-H34 45°; O2 on C3 equatorial; Si6 on C5 equatorial; O11 on C10 equatorial", "energy_above_the_lowest_kj_per_mol": 2.92}
{"conformer": "3", "shape": "C1-O2-C3-N4 -71°; N4-C5-Si6-C7 57°; C5-C10-O11-C12 87°; C10-O11-C12-O13 -176°; O11-C12-O13-H34 44°; O2 on C3 equatorial; Si6 on C5 equatorial; O11 on C10 equatorial", "energy_above_the_lowest_kj_per_mol": 7.96}
{"conformer": "4", "shape": "C1-O2-C3-N4 -167°; N4-C5-Si6-C7 46°; C5-C10-O11-C12 -154°; C10-O11-C12-O13 75°; O11-C12-O13-H34 54°; O2 on C3 equatorial; Si6 on C5 equatorial; O11 on C10 equatorial", "energy_above_the_lowest_kj_per_mol": 10.05}
{"conformer": "5", "shape": "C1-O2-C3-N4 -167°; N4-C5-Si6-C7 -81°; C5-C10-O11-C12 -151°; C10-O11-C12-O13 172°; O11-C12-O13-H34 47°", "energy_above_the_lowest_kj_per_mol": 12.36}

## CO[C@@H]1N[C@@]1(Cl)N(CCN[C@@H]1CCNC1)CCC1(Cl)CCCC1

{"conformer": "1", "shape": "C1-O2-C3-N4 160°; N4-C5-N7-C8 147°; C5-N7-C8-C9 -142°; N7-C8-C9-N10 63°; C8-C9-N10-C11 -169°", "energy_above_the_lowest_kj_per_mol": 0.00}
{"conformer": "2", "shape": "C1-O2-C3-N4 -74°; N4-C5-N7-C8 -74°; C5-N7-C8-C9 103°; N7-C8-C9-N10 -65°; C8-C9-N10-C11 180°; hydrogen bond N4-H···N10 2.11 Å", "energy_above_the_lowest_kj_per_mol": 8.98}
{"conformer": "3", "shape": "C1-O2-C3-N4 159°; N4-C5-N7-C8 -68°; C5-N7-C8-C9 146°; N7-C8-C9-N10 170°; C8-C9-N10-C11 -75°", "energy_above_the_lowest_kj_per_mol": 22.25}
{"conformer": "4", "shape": "C1-O2-C3-N4 -77°; N4-C5-N7-C8 135°; C5-N7-C8-C9 58°; N7-C8-C9-N10 -76°; C8-C9-N10-C11 -111°", "energy_above_the_lowest_kj_per_mol": 23.59}
{"conformer": "5", "shape": "C1-O2-C3-N4 -72°; N4-C5-N7-C8 -57°; C5-N7-C8-C9 -58°; N7-C8-C9-N10 -61°; C8-C9-N10-C11 -176°", "energy_above_the_lowest_kj_per_mol": 25.94}

## CO[C@@H]1N[C@@]1(Cl)N(CCN[C@H]1CCNC1)CCC1(Cl)CCCC1

{"conformer": "1", "shape": "C1-O2-C3-N4 157°; N4-C5-N7-C8 -68°; C5-N7-C8-C9 112°; N7-C8-C9-N10 -69°; C8-C9-N10-C11 168°; hydrogen bond N4-H···N10 2.14 Å", "energy_above_the_lowest_kj_per_mol": 0.00}
{"conformer": "2", "shape": "C1-O2-C3-N4 -73°; N4-C5-N7-C8 -77°; C5-N7-C8-C9 162°; N7-C8-C9-N10 -178°; C8-C9-N10-C11 179°", "energy_above_the_lowest_kj_per_mol": 9.74}
{"conformer": "3", "shape": "C1-O2-C3-N4 159°; N4-C5-N7-C8 -84°; C5-N7-C8-C9 52°; N7-C8-C9-N10 177°; C8-C9-N10-C11 82°", "energy_above_the_lowest_kj_per_mol": 12.66}
{"conformer": "4", "shape": "C1-O2-C3-N4 160°; N4-C5-N7-C8 155°; C5-N7-C8-C9 -108°; N7-C8-C9-N10 -177°; C8-C9-N10-C11 -75°", "energy_above_the_lowest_kj_per_mol": 12.90}
{"conformer": "5", "shape": "C1-O2-C3-N4 -86°; N4-C5-N7-C8 148°; C5-N7-C8-C9 -162°; N7-C8-C9-N10 52°; C8-C9-N10-C11 91°", "energy_above_the_lowest_kj_per_mol": 13.60}

## CO[C@@H]1N[C@]1(Cl)N(CCN[C@@H]1CCNC1)CCC1(Cl)CCCC1

{"conformer": "1", "shape": "C1-O2-C3-N4 -67°; N4-C5-N7-C8 -163°; C5-N7-C8-C9 70°; N7-C8-C9-N10 64°; C8-C9-N10-C11 -171°", "energy_above_the_lowest_kj_per_mol": 0.00}
{"conformer": "2", "shape": "C1-O2-C3-N4 168°; N4-C5-N7-C8 56°; C5-N7-C8-C9 -115°; N7-C8-C9-N10 48°; C8-C9-N10-C11 176°; hydrogen bond N4-H···N10 2.14 Å", "energy_above_the_lowest_kj_per_mol": 3.75}
{"conformer": "3", "shape": "C1-O2-C3-N4 177°; N4-C5-N7-C8 78°; C5-N7-C8-C9 -64°; N7-C8-C9-N10 -56°; C8-C9-N10-C11 173°", "energy_above_the_lowest_kj_per_mol": 9.20}
{"conformer": "4", "shape": "C1-O2-C3-N4 -78°; N4-C5-N7-C8 70°; C5-N7-C8-C9 -122°; N7-C8-C9-N10 57°; C8-C9-N10-C11 -88°", "energy_above_the_lowest_kj_per_mol": 13.69}
{"conformer": "5", "shape": "C1-O2-C3-N4 180°; N4-C5-N7-C8 77°; C5-N7-C8-C9 -71°; N7-C8-C9-N10 -56°; C8-C9-N10-C11 167°", "energy_above_the_lowest_kj_per_mol": 18.48}

## CO[C@@H]1N[C@@]1(OC)[N+](=O)[O-]

{"conformer": "1", "shape": "C1-O2-C3-N4 -78°; N4-C5-O6-C7 62°; N4-C5-N8-O9 -153°", "energy_above_the_lowest_kj_per_mol": 0.00}
{"conformer": "2", "shape": "C1-O2-C3-N4 -71°; N4-C5-O6-C7 -138°; N4-C5-N8-O9 26°", "energy_above_the_lowest_kj_per_mol": 0.08}
{"conformer": "3", "shape": "C1-O2-C3-N4 -86°; N4-C5-O6-C7 -148°; N4-C5-N8-O9 48°", "energy_above_the_lowest_kj_per_mol": 12.10}
{"conformer": "4", "shape": "C1-O2-C3-N4 155°; N4-C5-O6-C7 62°; N4-C5-N8-O9 42°", "energy_above_the_lowest_kj_per_mol": 14.46}
{"conformer": "5", "shape": "C1-O2-C3-N4 -175°; N4-C5-O6-C7 -147°; N4-C5-N8-O9 45°", "energy_above_the_lowest_kj_per_mol": 15.84}

## CO[C@@H]1N[C@]1(OC)[N+](=O)[O-]

{"conformer": "1", "shape": "C1-O2-C3-N4 162°; N4-C5-O6-C7 -68°; N4-C5-N8-O9 2°; hydrogen bond N4-H···O9 2.19 Å", "energy_above_the_lowest_kj_per_mol": 0.00}
{"conformer": "2", "shape": "C1-O2-C3-N4 -84°; N4-C5-O6-C7 -67°; N4-C5-N8-O9 -3°; hydrogen bond N4-H···O9 2.16 Å", "energy_above_the_lowest_kj_per_mol": 1.03}
{"conformer": "3", "shape": "C1-O2-C3-N4 163°; N4-C5-O6-C7 136°; N4-C5-N8-O9 6°", "energy_above_the_lowest_kj_per_mol": 7.87}
{"conformer": "4", "shape": "C1-O2-C3-N4 -71°; N4-C5-O6-C7 142°; N4-C5-N8-O9 19°", "energy_above_the_lowest_kj_per_mol": 13.43}
{"conformer": "5", "shape": "C1-O2-C3-N4 163°; N4-C5-O6-C7 151°; N4-C5-N8-O9 -139°", "energy_above_the_lowest_kj_per_mol": 16.26}